# Calculated bond strengths of C=CC1C=COC1 (gas phase, 298.15 K, ±0.019 eV)

bond	radicals formed	bond dissociation enthalpy (eV)
C-H	C=C[C]1C=COC1 + [H] (hydrogen atom)	3.112
C-C	[CH]=C (vinyl radical) + [CH]1C=COC1	3.591
C-H	C=CC1[CH]OC=C1 + [H] (hydrogen atom)	4.074
C-H	C=[C]C1C=COC1 + [H] (hydrogen atom)	4.696
C-H	[CH]=CC1C=COC1 + [H] (hydrogen atom)	4.822
C-H	C=CC1C=[C]OC1 + [H] (hydrogen atom)	5.030
C-H	C=CC1[C]=COC1 + [H] (hydrogen atom)	5.150